## Vibrations of CC#C[C@H]1COC(=O)[C@H]1c1ccncc1, C12H11NO2, calculated (gas phase, harmonic)

Vibrational wavenumbers, cm⁻¹: 23, 34, 49, 64, 92, 122, 151, 223, 242, 276, 293, 328, 384, 420, 468, 494, 513, 539, 668, 673, 695, 720, 759, 797, 837, 865, 883, 908, 947, 980, 1003, 1010, 1048, 1055, 1059, 1075, 1092, 1098, 1115, 1177, 1192, 1213, 1232, 1247, 1260, 1269, 1291, 1336, 1357, 1380, 1406, 1420, 1448, 1491, 1491, 1529, 1533, 1609, 1647, 1854, 2322, 3050, 3052, 3072, 3113, 3125, 3129, 3150, 3172, 3173, 3188, 3196
Zero-point energy: 539.1 kJ/mol
Entropy at 298.15 K (vibrations below 60 cm^-1 counted as 60): 489.9 J/(mol K)
Rotational constants (GHz): 0.714, 0.587, 0.377